Calculated enthalpies of isomers (isolated molecules, 298.15 K)

**C14H26N2O4S (±1.3 kJ/mol)**

isomer	enthalpy above the lowest of these (kJ/mol)
COC(=O)[C@@H]1CCCC[C@@H](NS(=O)(=O)[C@H]2CCCCN2)C1	0.0
COC(=O)[C@@H]1CCCC[C@H](NS(=O)(=O)[C@H]2CCCCN2)C1	2.2
COC(=O)[C@@H]1CCCC[C@@H](NS(=O)(=O)[C@@H]2CCCCN2)C1	3.5
COC(=O)[C@@H]1CCCC[C@H](NS(=O)(=O)[C@@H]2CCCCN2)C1	4.9

**C12H18BN5O5S (±1.4 kJ/mol)**

isomer	enthalpy above the lowest of these (kJ/mol)
CN1CC[C@@H](N(B(O)O)C(=O)N(/C=N\O)c2ncc(O)cc2S)C1	0.0
CN1CC[C@@H](N(B(O)O)C(=O)N(/C=N/O)c2ncc(O)cc2S)C1	3.6

**C7H9Cl2N5O2S2 (±1.2 kJ/mol)**

isomer	enthalpy above the lowest of these (kJ/mol)
CC(=O)N/C=C(/NO)n1nc(S)nc1SC(Cl)Cl	0.0
CC(=O)N/C=C(\NO)n1nc(S)nc1SC(Cl)Cl	19.2

**C17H29N3O3S (±1.4 kJ/mol)**

isomer	enthalpy above the lowest of these (kJ/mol)
CN(C)[C@@H]1[C@@H]2CCC[C@@H]([N+](=O)[O-])[C@H]2CS[C@H]1C(=O)NC1CCCC1	0.0
CN(C)[C@@H]1[C@@H]2CCC[C@H]([N+](=O)[O-])[C@H]2CS[C@@H]1C(=O)NC1CCCC1	5.3
CN(C)[C@@H]1[C@@H]2CCC[C@@H]([N+](=O)[O-])[C@@H]2CS[C@H]1C(=O)NC1CCCC1	5.8
CN(C)[C@@H]1[C@@H]2CCC[C@@H]([N+](=O)[O-])[C@H]2CS[C@@H]1C(=O)NC1CCCC1	12.5

**C7H11N5O (±2 kJ/mol)**

isomer	enthalpy above the lowest of these (kJ/mol)
CC(=O)NCN(C)c1ncncn1	0.0
O=C(Nc1nnn[nH]1)C1CCCC1	119.7
C=C[C@@H]1CC[C@H](Nc2nnno2)N1	310.1
NNc1ccccc1N(N)/C=N/O	398.4

**C9H13NO4S (±1 kJ/mol)**

isomer	enthalpy above the lowest of these (kJ/mol)
COC(=O)[C@@H]1[C@H]2OCS[C@H]2CN1C(C)=O	0.0
COC(=O)[C@@H]1[C@@H]2OCS[C@@H]2CN1C(C)=O	4.7
COC(=O)[C@@H]1[C@@H]2OCS[C@H]2CN1C(C)=O	46.0
COC(=O)[C@@H]1[C@H]2OCS[C@@H]2CN1C(C)=O	47.5

**C7H9F3O4 (±1 kJ/mol)**

isomer	enthalpy above the lowest of these (kJ/mol)
COC[C@@H](O)/C=C/C(=O)OC(F)(F)F	0.0
COC[C@@H](O)/C=C\C(=O)OC(F)(F)F	7.4

**C7H11ClO3 (±0.9 kJ/mol)**

isomer	enthalpy above the lowest of these (kJ/mol)
COC[C@@H]1C(=O)OC[C@H]1CCl	0.0
COC[C@@H]1C(=O)OC[C@@H]1CCl	4.8